## Vibrations, calculated (gas phase, harmonic)

### CC(C)[C@@H]1CC[C@@H](CF)C1, C9H17F

Harmonic vibrations (cm^-1): 17, 84, 126, 162, 173, 231, 241, 261, 309, 333, 352, 432, 458, 537, 585, 633, 790, 837, 874, 901, 930, 938, 950, 968, 972, 992, 1015, 1031, 1084, 1116, 1129, 1158, 1177, 1191, 1203, 1235, 1258, 1276, 1298, 1306, 1325, 1336, 1349, 1354, 1360, 1392, 1402, 1405, 1420, 1421, 1492, 1495, 1496, 1500, 1510, 1512, 1518, 1519, 2991, 3004, 3018, 3026, 3027, 3029, 3042, 3048, 3052, 3096, 3098, 3099, 3101, 3102, 3104, 3114, 3116
Zero-point energy: 6.722 eV
Entropy at 298.15 K (vibrations below 60 cm^-1 counted as 60): 424.9 J/(mol K)
Rotational constants (GHz): 2.429, 0.721, 0.628

### CC(C)[C@@H]1CC[C@H](CF)C1, C9H17F

Harmonic vibrations (cm^-1): 21, 84, 89, 119, 173, 211, 240, 244, 323, 341, 395, 408, 444, 464, 569, 630, 784, 844, 887, 899, 918, 930, 963, 972, 979, 999, 1033, 1056, 1080, 1102, 1146, 1162, 1180, 1204, 1216, 1232, 1262, 1285, 1288, 1296, 1307, 1337, 1346, 1354, 1359, 1393, 1402, 1405, 1421, 1432, 1492, 1494, 1495, 1501, 1511, 1514, 1519, 1521, 2987, 3000, 3008, 3026, 3029, 3032, 3036, 3042, 3048, 3089, 3096, 3096, 3102, 3108, 3113, 3115, 3120
Zero-point energy: 6.715 eV
Entropy at 298.15 K (vibrations below 60 cm^-1 counted as 60): 432.2 J/(mol K)
Rotational constants (GHz): 2.438, 0.687, 0.561